## Computed electron affinities of radicals (isolated molecules, 298.15 K, from a machine-learned potential, ±2 kJ/mol)

{"radical": "[NH]Cc1cccc(-c2ccccc2)n1", "anion": "[NH-]Cc1cccc(-c2ccccc2)n1", "electron_affinity_kj_per_mol": 112.1}